**Bond dissociation enthalpy by substituent (calculated, gas phase, 298.15 K, machine-learned potential, ±0.5 kcal/mol)**

| substituent | molecule | product | bond dissociation enthalpy (kcal/mol) |
| --- | --- | --- | --- |
| fluoro | NCC(N)C(=O)OCF | NC[CH]C(=O)OCF + [NH2] | 81.1 |
| carboxy | NCC(N)C(=O)OCC(=O)O | NC[CH]C(=O)OCC(=O)O + [NH2] | 81.1 |
| bromo | NCC(N)C(=O)OCBr | NC[CH]C(=O)OCBr + [NH2] | 81.2 |
| formyl | NCC(N)C(=O)OCC=O | NC[CH]C(=O)OCC=O + [NH2] | 81.5 |
| H | COC(=O)C(N)CN | COC(=O)[CH]CN + [NH2] | 81.5 |
| ethynyl | C#CCOC(=O)C(N)CN | C#CCOC(=O)[CH]CN + [NH2] | 81.6 |
| methoxycarbonyl | COC(=O)COC(=O)C(N)CN | COC(=O)COC(=O)[CH]CN + [NH2] | 81.9 |
| aminomethyl | NCCOC(=O)C(N)CN | NC[CH]C(=O)OCCN + [NH2] | 82.4 |
| isopropyl | CC(C)COC(=O)C(N)CN | CC(C)COC(=O)[CH]CN + [NH2] | 82.4 |
| acetyl | CC(=O)COC(=O)C(N)CN | CC(=O)COC(=O)[CH]CN + [NH2] | 82.4 |
| hydroxymethyl | NCC(N)C(=O)OCCO | NC[CH]C(=O)OCCO + [NH2] | 82.5 |
| benzyl | NCC(N)C(=O)OCCc1ccccc1 | NC[CH]C(=O)OCCc1ccccc1 + [NH2] | 83.3 |